## Reaction energies (computed, isolated molecules, 298.15 K, ±3 kJ/mol)

| reaction | type | ΔH (kJ/mol) | ΔG (kJ/mol) |
| --- | --- | --- | --- |
| CC(C)(C)c1cnccc1S(C)(=O)=O + O[N+](=O)[O-] → CC(C)(C)c1cncc([N+](=O)[O-])c1S(C)(=O)=O + O | nitration of the aromatic ring with nitric acid | -79 | -71 |
| CC(C)(C)c1cnccc1S(C)(=O)=O + ClCl → CC(C)(C)c1cnccc1S(=O)(=O)CCl + Cl | chlorination of a saturated carbon | -94 | -91 |
| CC(C)(C)c1cnccc1S(C)(=O)=O + ClCl → CC(C)(C)c1cnc(Cl)cc1S(C)(=O)=O + Cl | chlorination of the aromatic ring | -126 | -123 |
| CC(C)(C)c1cnccc1S(C)(=O)=O + ClCl → CC(C)(CCl)c1cnccc1S(C)(=O)=O + Cl | chlorination of a saturated carbon | -126 | -123 |
| CC(C)(C)c1cnccc1[N+](=O)[O-] + 3 [H][H] → CC(C)(C)c1cnccc1N + 2 O | reduction of the nitro group with hydrogen | -485 | -471 |
| CC(C)(C)c1cnccc1[N+](=O)[O-] + O[N+](=O)[O-] → CC(C)(C)c1cncc([N+](=O)[O-])c1[N+](=O)[O-] + O | nitration of the aromatic ring with nitric acid | -88 | -80 |
| CC(C)(C)c1cnccc1[N+](=O)[O-] + C → CC + CC(C)c1cnccc1[N+](=O)[O-] | exchange of groups with methane | 2 | -4 |
| CC(C)(C)c1cnccc1[N+](=O)[O-] + ClCl → CC(C)(C)c1cncc(Cl)c1[N+](=O)[O-] + Cl | chlorination of the aromatic ring | -107 | -104 |
| CC(C)c1ccncc1Br + O[N+](=O)[O-] → CC(C)c1ccnc([N+](=O)[O-])c1Br + O | nitration of the aromatic ring with nitric acid | -102 | -96 |
| CC(C)c1ccncc1Br + ClCl → CC(C)(Cl)c1ccncc1Br + Cl | chlorination of a saturated carbon | -113 | -107 |
| CC(C)c1ccncc1Br + Cl → CC(C)c1ccncc1Cl + Br | exchange of bromine for chlorine | 5 | 5 |
| CC(C)c1ccncc1Br + ClCl → CC(CCl)c1ccncc1Br + Cl | chlorination of a saturated carbon | -120 | -116 |
| CC(C)c1ccncc1C(=O)O + C → CCC + Cc1ccncc1C(=O)O | exchange of groups with methane | 10 | 1 |
| CC(C)c1ccncc1C(=O)O + ClCl → CC(C)c1ccnc(Cl)c1C(=O)O + Cl | chlorination of the aromatic ring | -114 | -114 |
| CC(C)c1ccncc1C(=O)O + O[N+](=O)[O-] → CC(C)c1c(C(=O)O)cncc1[N+](=O)[O-] + O | nitration of the aromatic ring with nitric acid | -91 | -85 |
| CC(C)c1ccncc1C(=O)O + ClCl → CC(C)c1c(Cl)cncc1C(=O)O + Cl | chlorination of the aromatic ring | -104 | -102 |
| CC(C)c1ccncc1C=O + CO → COC(O)c1cnccc1C(C)C | addition of methanol to the carbonyl group | -36 | 16 |
| CC(C)c1ccncc1C=O + C → CC + CCc1ccncc1C=O | exchange of groups with methane | 13 | 8 |
| CC(C)c1ccncc1C=O + OO → CC(C)c1ccncc1C(=O)O + O | oxidation of the C(=O)-H group with hydrogen peroxide | -361 | -355 |
| CC(C)c1ccncc1C=O + O[N+](=O)[O-] → CC(C)c1c(C=O)cncc1[N+](=O)[O-] + O | nitration of the aromatic ring with nitric acid | -90 | -84 |
| CC(C)c1ccncc1Cc1ccccc1 + ClCl → CC(C)c1ccncc1Cc1ccc(Cl)cc1 + Cl | chlorination of the aromatic ring | -123 | -120 |
| CC(C)c1ccncc1Cc1ccccc1 + ClCl → CC(C)c1ccncc1C(Cl)c1ccccc1 + Cl | chlorination of a saturated carbon | -115 | -111 |
| CC(C)c1ccncc1Cc1ccccc1 + C → CCC + Cc1ccncc1Cc1ccccc1 | exchange of groups with methane | 14 | 5 |
| CC(C)c1ccncc1Cc1ccccc1 + O[N+](=O)[O-] → CC(C)c1c(Cc2ccccc2)cncc1[N+](=O)[O-] + O | nitration of the aromatic ring with nitric acid | -99 | -91 |
| CC(C)c1ccncc1O + ClCl → CC(CCl)c1ccncc1O + Cl | chlorination of a saturated carbon | -122 | -119 |
| CC(C)c1ccncc1O + ClCl → CC(C)c1cc(Cl)ncc1O + Cl | chlorination of the aromatic ring | -128 | -126 |
| CC(C)c1ccncc1O + O[N+](=O)[O-] → CC(C)c1cc([N+](=O)[O-])ncc1O + O | nitration of the aromatic ring with nitric acid | -127 | -121 |
| CC(C)c1ccncc1O + C → CC + CCc1ccncc1O | exchange of groups with methane | 13 | 8 |
| CC(C)c1ccncc1S + O[N+](=O)[O-] → CC(C)c1c(S)cncc1[N+](=O)[O-] + O | nitration of the aromatic ring with nitric acid | -98 | -92 |
| CC(C)c1ccncc1S + O[N+](=O)[O-] → CC(C)c1ccnc([N+](=O)[O-])c1S + O | nitration of the aromatic ring with nitric acid | -115 | -108 |
| CC(C)c1ccncc1S + ClCl → CC(C)(Cl)c1ccncc1S + Cl | chlorination of a saturated carbon | -119 | -111 |
| CC(C)c1ccncc1S + ClCl → CC(C)c1ccnc(Cl)c1S + Cl | chlorination of the aromatic ring | -130 | -127 |